Calculated enthalpies of isomers (gas phase, 298.15 K)

**C14H13NOS (±0.7 kcal/mol)**

isomer: ΔH relative to the lowest isomer listed (kcal/mol)
C=C[C@@H](S/C=C/c1ccncc1)c1ccco1: 38.1
C=C[C@@H](S/C=C/c1ccc(C#N)cc1)C(C)=O: 22.2
Nc1ccc([C@@H](C=O)/C=C/c2cccs2)cc1: 9.3
Nc1ccc(C(=S)COc2ccccc2)cc1: 5.8
Nc1ccc(/C=C/C(=O)Cc2cccs2)cc1: 2.0
Cc1ccc(C[C@@](O)(C#N)c2cccs2)cc1: 0.6
Cc1ccc([C@@](O)(C#N)Cc2cccs2)cc1: 0.1
N#C[C@@](O)(Cc1ccccc1)Cc1cccs1: 0.0

**C5H6ClNO2 (±0.4 kcal/mol)**

O=C1N[C@@H]([C@@H]2CO2)[C@H]1Cl: 60.7
O=C1N[C@@H](Cl)[C@@H]1[C@H]1CO1: 56.7
O=C[C@@H]1CC(=O)N(Cl)C1: 47.5
O=C[C@@H]1C(=O)N[C@H]1CCl: 35.9
O=CN1C[C@@H](Cl)CC1=O: 8.5
C[C@@H]1C(=O)NC(=O)[C@H]1Cl: 0.0

**C4HClF4N4O (±0.2 kcal/mol)**

O/C(F)=C(/n1nnc(Cl)n1)C(F)(F)F: 4.9
O/C(F)=C(\n1nnc(Cl)n1)C(F)(F)F: 0.0

**C15H22N6O3 (±0.3 kcal/mol)**

Cc1c(N)cncc1NC(=O)N[C@@H]1C[C@@H]2[C@H](OC[C@H]2N)[C@@H]1/C=N\O: 15.8
Cc1c(N)cncc1NC(=O)N[C@@H]1C[C@@H]2[C@H](OC[C@H]2N)[C@@H]1/C=N/O: 13.8
Cc1c(N)cncc1NC(=O)N[C@@H]1C[C@@H]2[C@@H](OC[C@H]2N)[C@@H]1/C=N\O: 3.6
Cc1c(N)cncc1NC(=O)N[C@@H]1C[C@@H]2[C@@H](OC[C@H]2N)[C@H]1/C=N/O: 0.0

**C7H16N2O (±0.5 kcal/mol)**

C/N=C(/COC)CN(C)C: 61.1
C/N=C(\CCO)CN(C)C: 45.7
CC(=O)C[C@@H](N)CN(C)C: 29.1
CC(=O)NCCCN(C)C: 18.3
CN(C)CCCCC(N)=O: 15.1
C[C@@H](CC(N)=O)CN(C)C: 12.7
CC(=O)NCCCCCN: 10.2
NCCCCCCC(N)=O: 7.1
CC(=O)NC[C@@H](C)CCN: 6.9
CC(C)CNC(=O)CCN: 5.8
CCC[C@@H](N)CNC(C)=O: 5.7
CC(C)C[C@@H](N)CC(N)=O: 0.0

**C7H9BrO2 (±0.2 kcal/mol)**

O=C1O[C@@H](Br)C[C@H]1C1CC1: 1.1
O=C1O[C@@H](Br)C[C@@H]1C1CC1: 0.0

**C11H12F3N (±0.2 kcal/mol)**

FC(F)(F)[C@@H]1CC[C@@H](c2ccncc2)C1: 0.1
FC(F)(F)[C@@H]1CC[C@H](c2ccncc2)C1: 0.0

**C14H17N (±0.2 kcal/mol)**

C=CC[C@@H]1CCC=C[C@@H]1c1ccncc1: 1.1
C=CC[C@@H]1CCC=C[C@H]1c1ccncc1: 0.0